**Computed bonds broken and formed (isolated molecules, 298.15 K, bond dissociation enthalpies in kcal/mol, ±0.6 kcal/mol)**

Cc1ccc(C(=O)C(=O)F)cc1 + CCl (chloromethane) -> C (methane) + O=C(F)C(=O)c1ccc(CCl)cc1: ΔH -1.7 kcal/mol
  broken: H-C in Cc1ccc(C(=O)C(=O)F)cc1 88.7, C-Cl in CCl (chloromethane) 83.6
  formed: H-C in C (methane) 104.7, C-Cl in O=C(F)C(=O)c1ccc(CCl)cc1 69.3

Cc1ccc(C(=O)C(=O)c2ccco2)cc1 + O (water) -> Cc1ccc(C(=O)C(=O)O)cc1 + c1ccoc1 (furan): ΔH -4.2 kcal/mol
  broken: C-C in Cc1ccc(C(=O)C(=O)c2ccco2)cc1 103.2, O-H in O (water) 118.6
  formed: C-O in Cc1ccc(C(=O)C(=O)O)cc1 106.1, C-H in c1ccoc1 (furan) 119.9

Cc1ccc(C(=O)C(N)=O)cc1 + Br (hydrogen bromide) -> Cc1ccc(Br)cc1 + NC(=O)C=O: ΔH 14.0 kcal/mol
  broken: C-C in Cc1ccc(C(=O)C(N)=O)cc1 102.3, Br-H in Br (hydrogen bromide) 87.2
  formed: C-Br in Cc1ccc(Br)cc1 82.4, C-H in NC(=O)C=O 93.1

N#CC(=O)C=O + ClCl (chlorine) -> N#CC(=O)C(=O)Cl + Cl (hydrogen chloride): ΔH -35.1 kcal/mol
  broken: C-H in N#CC(=O)C=O 86.4, Cl-Cl in ClCl (chlorine) 57.8
  formed: C-Cl in N#CC(=O)C(=O)Cl 76.3, H-Cl in Cl (hydrogen chloride) 103.0

N#CCC(=O)C(=O)CCl + CCl (chloromethane) -> CC#N (acetonitrile) + O=C(CCl)C(=O)CCl: ΔH -2.5 kcal/mol
  broken: C-C in N#CCC(=O)C(=O)CCl 108.8, C-Cl in CCl (chloromethane) 83.6
  formed: C-C in CC#N (acetonitrile) 122.3, C-Cl in O=C(CCl)C(=O)CCl 72.6